Bond lengths and angles (calculated, isolated molecules, atoms numbered as in the SMILES, hydrogens last)

C#CC/C=C/C=C\C=C/[C@@H]1CO1

bond	length (Å)
C1#C2	1.205
C2-C3	1.460
C3-C4	1.503
C4=C5	1.339
C5-C6	1.450
C6=C7	1.351
C7-C8	1.450
C8=C9	1.345
C9-C10	1.471
C10-C11	1.467
C11-O12	1.424
O12-C10	1.439

angle	value (degrees)
C1-C2-C3	179.7
C2-C3-C4	114.5
C3-C4-C5	125.5
C4-C5-C6	122.3
C5-C6-C7	126.3
C6-C7-C8	125.4
C7-C8-C9	125.7
C8-C9-C10	126.3
C9-C10-C11	120.2
C9-C10-O12	115.1
C11-C10-O12	58.7
C10-C11-O12	59.7
C11-O12-C10	61.6

C#CC/C=C/C=C\C=C\[C@@H]1CO1

bond	length (Å)
C1#C2	1.205
C2-C3	1.460
C3-C4	1.504
C4=C5	1.339
C5-C6	1.450
C6=C7	1.350
C7-C8	1.449
C8=C9	1.341
C9-C10	1.477
C10-C11	1.469
C11-O12	1.428
O12-C10	1.425

angle	value (degrees)
C1-C2-C3	179.0
C2-C3-C4	114.3
C3-C4-C5	125.3
C4-C5-C6	122.6
C5-C6-C7	125.8
C6-C7-C8	125.8
C7-C8-C9	122.8
C8-C9-C10	123.4
C9-C10-C11	121.6
C9-C10-O12	116.8
C11-C10-O12	59.1
C10-C11-O12	58.9
C11-O12-C10	62.0

C#CC\C=C/C=C/C=C/[C@@H]1CO1

bond	length (Å)
C1#C2	1.205
C2-C3	1.465
C3-C4	1.504
C4=C5	1.342
C5-C6	1.448
C6=C7	1.348
C7-C8	1.445
C8=C9	1.342
C9-C10	1.468
C10-C11	1.466
C11-O12	1.425
O12-C10	1.438

angle	value (degrees)
C1-C2-C3	178.8
C2-C3-C4	111.6
C3-C4-C5	126.2
C4-C5-C6	126.8
C5-C6-C7	122.8
C6-C7-C8	123.6
C7-C8-C9	123.9
C8-C9-C10	123.1
C9-C10-C11	121.2
C9-C10-O12	116.1
C11-C10-O12	58.8
C10-C11-O12	59.6
C11-O12-C10	61.6